Computed positions (Å), a relaxed molecule. Atoms in the order of the SMILES, hydrogens last

## CCCC(=O)NCS

Bonds of each atom but hydrogen, with their lengths:
C1: C2 1.522, H9 1.089, H10 1.091, H11 1.090
C2: C1 1.522, C3 1.528, H12 1.089, H13 1.090
C3: C2 1.528, C4 1.510, H14 1.092, H15 1.090
C4: C3 1.510, O5 1.219, N6 1.364
O5: C4 1.219
N6: C4 1.364, C7 1.437, H16 1.004
C7: N6 1.437, S8 1.823, H17 1.085, H18 1.085
S8: C7 1.823, H19 1.338

Double bond: C4=O5

Angles: C1–C2–C3 112°, C2–C3–C4 110°, C3–C4–O5 122°, C3–C4–N6 116°, O5–C4–N6 121°, C4–N6–C7 120°, N6–C7–S8 115°

C1: at (-0.621, 1.795, -1.025)
C2: at (0.858, 1.724, -0.673)
C3: at (1.111, 0.904, 0.591)
C4: at (0.739, -0.542, 0.366)
O5: at (1.277, -1.226, -0.488)
N6: at (-0.238, -1.050, 1.171)
C7: at (-0.758, -2.364, 0.910)
S8: at (-1.833, -2.484, -0.557)
H9: at (-0.782, 2.389, -1.924)
H10: at (-1.033, 0.801, -1.204)
H11: at (-1.192, 2.253, -0.217)
H12: at (1.417, 1.270, -1.490)
H13: at (1.257, 2.728, -0.526)
H14: at (0.556, 1.322, 1.433)
H15: at (2.170, 0.923, 0.848)
H16: at (-0.806, -0.403, 1.688)
H17: at (0.075, -3.046, 0.778)
H18: at (-1.360, -2.688, 1.753)
H19: at (-0.836, -2.307, -1.432)